## Tautomeric equilibria, calculated (isolated molecules, 298.15 K, ±0.4 kcal/mol)

tautomer A       tautomer B       ΔH (A to B) (kcal/mol)  ΔG (A to B) (kcal/mol)
C=C(O)NCOCC1CO1  CC(=O)NCOCC1CO1  -26.1                   -25.5
CC(O)=NCOCC1CO1  CC(=O)NCOCC1CO1  -13.0                   -13.1
CC(O)=NCOCCC#N   CC(=O)NCOCCC#N   -14.4                   -15.4
C=C(O)NCOCCC#N   CC(=O)NCOCCC#N   -26.1                   -25.6
C=C(O)NCOCCN     CC(=O)NCOCCN     -22.2                   -24.1
CC(O)=NCOCCN     CC(=O)NCOCCN     -10.9                   -11.2
C=C(O)NCOCCO     CC(=O)NCOCCO     -24.2                   -24.7
CC(O)=NCOCCO     CC(=O)NCOCCO     -11.1                   -13.0